# Bonds broken and formed (computed, isolated molecules, 298.15 K, bond dissociation enthalpies in kcal/mol, ±0.5 kcal/mol)

CN1CCC(Br)CC1 + hydrogen sulfide, S → CN1CCC(S)CC1 + hydrogen bromide, Br; broken C-Br in CN1CCC(Br)CC1 72.1, S-H in hydrogen sulfide, S 90.9; formed C-S in CN1CCC(S)CC1 75.2, Br-H in hydrogen bromide, Br 87.2; ΔH 163.0 - 162.4 = 0.6 kcal/mol

CC(=O)Nc1csnn1 + chlorine, ClCl → hydrogen chloride, Cl + O=C(CCl)Nc1csnn1; broken H-C in CC(=O)Nc1csnn1 98.0, Cl-Cl in chlorine, ClCl 57.8; formed H-Cl in hydrogen chloride, Cl 103.0, C-Cl in O=C(CCl)Nc1csnn1 78.7; ΔH 155.8 - 181.7 = -25.9 kcal/mol

O=CC1CCC(CO)C1 + hydrogen, [H][H] → methanol, CO + formylcyclopentane, O=CC1CCCC1; broken C-C in O=CC1CCC(CO)C1 85.5, H-H in hydrogen, [H][H] 104.1; formed C-H in methanol, CO 96.0, C-H in formylcyclopentane, O=CC1CCCC1 96.9; ΔH 189.6 - 192.9 = -3.3 kcal/mol

O=[N+]([O-])c1nc2ccc(CO)cc2[nH]1 + ammonia, N → Nc1nc2ccc(CO)cc2[nH]1 + O=[NH+][O-]; broken C-N in O=[N+]([O-])c1nc2ccc(CO)cc2[nH]1 71.8, N-H in ammonia, N 107.2; formed C-N in Nc1nc2ccc(CO)cc2[nH]1 111.7, N-H in O=[NH+][O-] 70.4; ΔH 179.0 - 182.1 = -3.1 kcal/mol

CC(C)C(O)=CC(=O)CCN + bromine, BrBr → CC(C)C(O)=CC(=O)CBr + NCBr; broken C-C in CC(C)C(O)=CC(=O)CCN 77.7, Br-Br in bromine, BrBr 46.0; formed C-Br in CC(C)C(O)=CC(=O)CBr 62.2, C-Br in NCBr 68.1; ΔH 123.7 - 130.3 = -6.6 kcal/mol